## Computed binding of pairs of molecules (isolated molecules, best geometry found, against the relaxed molecules far apart, machine-learned potential, ±0.1 kcal/mol)

| pair | energy gained on contact (kcal/mol) |
| --- | --- |
| CN(C)CCO with C#C | 4.3 |
| N#CCC(Cl)Cl with Oc1ccccc1 | 8.2 |
| FC(F)/C=C/P with Cc1ccccc1 | 5.0 |
| N/C=C/C=C/Br with CF | 4.4 |